## Geometry and vibrations of N#CC/C=N/CC=O, C5H6N2O (computed, gas phase, Å, at the energy minimum)

14
N#CC/C=N/CC=O
H -1.530 0.388 -2.606
H -0.481 -1.850 -0.769
C 0.519 1.217 1.570
C 0.195 0.048 0.680
C 1.675 0.931 2.421
H 0.560 -1.149 -2.027
O -2.295 -1.477 -2.534
N 0.054 0.218 -0.565
H 0.717 2.092 0.954
H 0.085 -0.928 1.162
N 2.583 0.675 3.088
C -1.471 -0.650 -2.237
H -0.332 1.435 2.218
C -0.280 -0.950 -1.356

Vibrational wavenumbers, cm⁻¹: 34, 61, 82, 134, 230, 289, 355, 394, 413, 565, 585, 753, 850, 948, 996, 1054, 1078, 1086, 1138, 1236, 1238, 1314, 1326, 1395, 1415, 1464, 1467, 1730, 1788, 2302, 2962, 3017, 3046, 3060, 3074, 3132
Zero-point energy: 275.2 kJ/mol
Entropy at 298.15 K (vibrations below 60 cm^-1 counted as 60): 388.0 J/(mol K)
Rotational constants (GHz): 11.093, 0.665, 0.652